# Computed geometry and vibrations (gas phase, Å, at the energy minimum)

## CC(=O)N[C@@H](C)CCC(C)(C)C, C10H21NO

33
CC(=O)N[C@@H](C)CCC(C)(C)C C10H21NO
C 0.6065 2.3878 -3.1695
C 0.6712 0.9760 -2.6378
O 0.0099 0.0757 -3.1259
N 1.4982 0.7928 -1.5755
C 1.6638 -0.4856 -0.9033
C 3.1439 -0.7485 -0.6771
C 0.8770 -0.5388 0.4052
C -0.6233 -0.3831 0.1985
C -1.4936 -0.4629 1.4606
C -2.9490 -0.2826 1.0332
C -1.3448 -1.8226 2.1408
C -1.1286 0.6436 2.4482
H -0.3434 2.8268 -2.8687
H 0.6281 2.3497 -4.2548
H 1.4165 3.0189 -2.8092
H 2.0008 1.5867 -1.2202
H 1.2553 -1.2253 -1.5918
H 3.2912 -1.7138 -0.1954
H 3.6861 -0.7447 -1.6209
H 3.5761 0.0164 -0.0282
H 1.0953 -1.4959 0.8842
H 1.2593 0.2415 1.0708
H -0.9596 -1.1496 -0.5056
H -0.8163 0.5767 -0.2891
H -3.0950 0.6861 0.5528
H -3.2438 -1.0570 0.3236
H -3.6164 -0.3383 1.8946
H -1.5692 -2.6317 1.4435
H -0.3361 -1.9740 2.5250
H -2.0340 -1.9029 2.9827
H -1.8074 0.6276 3.3022
H -0.1145 0.5254 2.8300
H -1.2040 1.6254 1.9770

Harmonic vibrations (cm^-1): 17, 41, 49, 63, 89, 128, 137, 191, 233, 237, 245, 269, 279, 286, 335, 342, 398, 408, 420, 444, 464, 497, 514, 615, 636, 761, 773, 883, 926, 935, 948, 952, 956, 959, 986, 1021, 1041, 1049, 1058, 1085, 1115, 1136, 1191, 1215, 1240, 1272, 1291, 1294, 1306, 1351, 1366, 1389, 1401, 1401, 1407, 1410, 1416, 1430, 1474, 1479, 1487, 1492, 1493, 1494, 1496, 1503, 1504, 1514, 1514, 1524, 1555, 1745, 3015, 3021, 3022, 3023, 3028, 3030, 3054, 3056, 3075, 3087, 3095, 3097, 3101, 3102, 3104, 3108, 3110, 3129, 3133, 3154, 3640
Zero-point energy: 8.168 eV
Entropy at 298.15 K (vibrations below 60 cm^-1 counted as 60): 517.9 J/(mol K)
Rotational constants (GHz): 1.237, 0.498, 0.417

## COC[C@@H]1O[C@@H]1C(F)(F)F, C5H7F3O2

17
COC[C@@H]1O[C@@H]1C(F)(F)F C5H7F3O2
C -0.5863 1.8552 1.7721
O 0.7400 1.5707 1.3666
C 0.8366 0.3458 0.6795
C 0.2319 0.4473 -0.6944
O -1.1448 0.0639 -0.8726
C -0.1497 -0.6774 -1.5476
C 0.0105 -2.1239 -1.1630
F -0.8211 -2.8856 -1.8788
F -0.2279 -2.3690 0.1209
F 1.2576 -2.5278 -1.4360
H -0.5465 2.7667 2.3600
H -0.9858 1.0430 2.3855
H -1.2493 2.0038 0.9173
H 0.3633 -0.4576 1.2457
H 1.9009 0.1335 0.5812
H 0.4885 1.3663 -1.2120
H -0.1178 -0.5547 -2.6245

Harmonic vibrations (cm^-1): 28, 46, 104, 136, 190, 217, 265, 321, 368, 408, 475, 519, 538, 626, 688, 806, 836, 943, 956, 1012, 1077, 1132, 1146, 1182, 1188, 1200, 1205, 1230, 1284, 1327, 1338, 1376, 1438, 1480, 1494, 1504, 1516, 1526, 3011, 3055, 3076, 3112, 3135, 3149, 3152
Zero-point energy: 3.398 eV
Entropy at 298.15 K (vibrations below 60 cm^-1 counted as 60): 414.4 J/(mol K)
Rotational constants (GHz): 2.887, 0.733, 0.700

## CN(C)c1cccc(C(=O)OCBr)c1, C10H12BrNO2

26
CN(C)c1cccc(C(=O)OCBr)c1 C10H12BrNO2
C -0.8710 -2.4482 -1.6638
N -1.7400 -1.6399 -0.8325
C -2.8526 -2.3388 -0.2225
C -1.1568 -0.6104 -0.1094
C -1.8325 0.0073 0.9591
C -1.2612 1.0659 1.6513
C -0.0027 1.5484 1.3187
C 0.6788 0.9331 0.2721
C 2.0311 1.3672 -0.1494
O 2.6983 0.8439 -1.0013
O 2.4523 2.4676 0.5400
C 3.7413 2.9067 0.2305
Br 5.0844 1.9472 1.2608
C 0.1218 -0.1333 -0.4272
H -0.0863 -2.9532 -1.0882
H -1.4725 -3.1986 -2.1685
H -0.3961 -1.8378 -2.4288
H -3.6993 -1.6696 -0.0820
H -2.5931 -2.7792 0.7476
H -3.1714 -3.1338 -0.8903
H -2.8112 -0.3356 1.2551
H -1.8111 1.5149 2.4662
H 0.4448 2.3666 1.8593
H 3.9843 2.7385 -0.8111
H 3.8096 3.9428 0.5303
H 0.7110 -0.5717 -1.2161

Harmonic vibrations (cm^-1): 24, 35, 60, 69, 124, 132, 164, 176, 196, 251, 291, 293, 341, 396, 416, 439, 471, 534, 547, 569, 649, 675, 693, 763, 764, 811, 840, 892, 912, 969, 981, 990, 1010, 1061, 1086, 1119, 1128, 1134, 1158, 1192, 1201, 1263, 1283, 1290, 1338, 1343, 1356, 1386, 1450, 1474, 1479, 1492, 1498, 1505, 1520, 1534, 1541, 1628, 1657, 1794, 2986, 2992, 3089, 3095, 3131, 3137, 3146, 3192, 3220, 3224, 3233, 3237
Zero-point energy: 5.646 eV
Entropy at 298.15 K (vibrations below 60 cm^-1 counted as 60): 504.5 J/(mol K)
Rotational constants (GHz): 1.336, 0.189, 0.176

## C[C@@H](CCc1ccccc1)OS(C)(=O)=O, C11H16O3S

31
C[C@@H](CCc1ccccc1)OS(C)(=O)=O C11H16O3S
C 1.4914 0.9375 -2.2372
C 0.5780 0.7713 -1.0470
C 1.1962 1.1975 0.2670
C 0.3674 0.7846 1.4865
C 0.4201 -0.7013 1.7301
C -0.6454 -1.5308 1.3835
C -0.5641 -2.9075 1.5798
C 0.5822 -3.4713 2.1260
C 1.6507 -2.6515 2.4772
C 1.5676 -1.2790 2.2787
O -0.5868 1.6503 -1.2433
S -1.9182 0.9671 -1.7319
C -2.7518 2.4185 -2.2559
O -2.6076 0.4108 -0.6132
O -1.6420 0.1302 -2.8539
H 1.8542 1.9633 -2.2944
H 0.9632 0.6917 -3.1552
H 2.3465 0.2702 -2.1363
H 0.2170 -0.2565 -0.9817
H 1.3270 2.2813 0.2408
H 2.1907 0.7512 0.3335
H -0.6669 1.1005 1.3440
H 0.7486 1.3089 2.3640
H -1.5395 -1.0966 0.9555
H -1.3995 -3.5364 1.3054
H 0.6428 -4.5392 2.2816
H 2.5439 -3.0804 2.9095
H 2.4003 -0.6452 2.5599
H -2.8352 3.0960 -1.4122
H -3.7359 2.0992 -2.5881
H -2.1949 2.8656 -3.0727

Harmonic vibrations (cm^-1): 18, 34, 55, 65, 70, 136, 162, 185, 208, 240, 269, 306, 334, 350, 366, 398, 413, 452, 502, 524, 530, 558, 581, 628, 715, 740, 765, 790, 801, 858, 867, 912, 943, 949, 972, 987, 990, 994, 1010, 1016, 1022, 1051, 1074, 1112, 1138, 1162, 1172, 1195, 1203, 1215, 1232, 1272, 1326, 1341, 1362, 1367, 1377, 1387, 1402, 1416, 1422, 1465, 1467, 1477, 1488, 1496, 1499, 1509, 1535, 1632, 1654, 3038, 3046, 3048, 3072, 3074, 3088, 3099, 3126, 3144, 3160, 3179, 3180, 3188, 3190, 3196, 3206
Zero-point energy: 7.017 eV
Entropy at 298.15 K (vibrations below 60 cm^-1 counted as 60): 518.5 J/(mol K)
Rotational constants (GHz): 0.998, 0.319, 0.284

## C=Cc1ncccc1C(C)C, C10H13N

24
C=Cc1ncccc1C(C)C C10H13N
C -1.6514 -1.4913 -2.5978
C -1.1922 -1.1362 -1.3940
C 0.0108 -0.3073 -1.1928
N 0.6724 0.0404 -2.3077
C 1.7634 0.7895 -2.1964
C 2.2614 1.2297 -0.9776
C 1.5817 0.8660 0.1743
C 0.4311 0.0847 0.0943
C -0.3538 -0.2899 1.3353
C -1.5909 0.6012 1.4704
C 0.4707 -0.2318 2.6168
H -2.5375 -2.1017 -2.6898
H -1.1432 -1.1736 -3.4960
H -1.7248 -1.4661 -0.5140
H 2.2623 1.0448 -3.1229
H 3.1565 1.8330 -0.9350
H 1.9523 1.1884 1.1367
H -0.6864 -1.3232 1.2187
H -2.2235 0.5492 0.5858
H -2.1835 0.3065 2.3369
H -1.2870 1.6405 1.6027
H 1.3876 -0.8142 2.5329
H 0.7372 0.7936 2.8748
H -0.1133 -0.6322 3.4445

Harmonic vibrations (cm^-1): 49, 94, 116, 186, 220, 237, 274, 295, 318, 347, 424, 454, 488, 550, 586, 605, 654, 725, 808, 825, 834, 916, 936, 961, 964, 979, 995, 1016, 1038, 1075, 1100, 1111, 1147, 1173, 1201, 1264, 1271, 1314, 1332, 1341, 1381, 1403, 1422, 1434, 1476, 1489, 1495, 1502, 1514, 1521, 1606, 1631, 1675, 3031, 3035, 3046, 3105, 3111, 3118, 3120, 3159, 3168, 3196, 3200, 3212, 3258
Zero-point energy: 5.612 eV
Entropy at 298.15 K (vibrations below 60 cm^-1 counted as 60): 419.8 J/(mol K)
Rotational constants (GHz): 1.408, 1.049, 0.657

## CC(=O)c1snc2ccccc12, C9H7NOS

19
CC(=O)c1snc2ccccc12 C9H7NOS
C -0.1119 3.4482 -0.8347
C -0.6124 2.1574 -0.2406
O -1.6797 2.0852 0.3361
C 0.2448 0.9627 -0.3826
S 1.7427 0.9647 -1.1809
N 2.1061 -0.5977 -0.9667
C 1.1073 -1.1826 -0.2816
C 1.1052 -2.5566 0.0793
C 0.0345 -3.0398 0.7748
C -1.0593 -2.1988 1.1366
C -1.0878 -0.8730 0.8053
C 0.0118 -0.3368 0.0807
H -0.8417 4.2298 -0.6512
H 0.0434 3.3346 -1.9080
H 0.8440 3.7245 -0.3889
H 1.9409 -3.1798 -0.2020
H 0.0085 -4.0818 1.0612
H -1.8844 -2.6279 1.6871
H -1.9120 -0.2324 1.0759

Harmonic vibrations (cm^-1): 38, 99, 110, 149, 185, 259, 298, 390, 416, 442, 496, 506, 549, 570, 618, 622, 680, 767, 780, 847, 873, 892, 930, 984, 1005, 1010, 1021, 1044, 1066, 1149, 1163, 1226, 1285, 1326, 1389, 1406, 1423, 1470, 1474, 1486, 1535, 1567, 1656, 1732, 3044, 3114, 3167, 3187, 3201, 3217, 3235
Zero-point energy: 3.788 eV
Entropy at 298.15 K (vibrations below 60 cm^-1 counted as 60): 416.8 J/(mol K)
Rotational constants (GHz): 1.517, 0.719, 0.489